Conformers of CC(C)(C)[C@H](CS(C)(=O)=O)C(=O)NCS, computed (isolated molecules, atoms numbered as in the SMILES, hydrogens last, machine-learned potential, ±0.4 kJ/mol)

conformer: shape | ΔE (kJ/mol)
- 1: C1-C2-C5-C6 171°; C2-C5-C6-S7 157°; C5-C6-S7-C8 174°; C2-C5-C11-O12 74°; C5-C11-N13-C14 -167° | 0.0
- 2: C1-C2-C5-C6 -65°; C2-C5-C6-S7 125°; C5-C6-S7-C8 172°; C2-C5-C11-O12 26°; C5-C11-N13-C14 -179°; hydrogen bond N13-H···O10 2.08 Å | 5.7
- 3: C1-C2-C5-C6 -72°; C2-C5-C6-S7 159°; C5-C6-S7-C8 -75°; C2-C5-C11-O12 73°; C5-C11-N13-C14 -168° | 5.9
- 4: C1-C2-C5-C6 -73°; C2-C5-C6-S7 155°; C5-C6-S7-C8 169°; C2-C5-C11-O12 70°; C5-C11-N13-C14 -172° | 6.5
- 5: C1-C2-C5-C6 56°; C2-C5-C6-S7 178°; C5-C6-S7-C8 -46°; C2-C5-C11-O12 -111°; C5-C11-N13-C14 165° | 13.5